Computed geometry and vibrations (isolated molecules, Å, at the energy minimum):

OB(O)/C=C/[C@@H](O)C(F)F, C4H7BF2O3

17
C4H7BF2O3
B -2.1785 0.3166 -1.1026
C -0.8635 0.6379 -0.3324
H 2.2777 1.4074 1.4671
O 1.4203 1.2647 1.0596
H -0.7655 1.5395 0.2631
C 0.1929 -0.1801 -0.3827
H -3.1052 -0.9165 -2.2687
H -3.1522 1.9148 -0.5395
F 2.9807 -0.8203 1.9006
H 2.3017 0.0875 -0.4069
O -2.2516 -0.8245 -1.8410
H 0.1489 -1.0925 -0.9658
C 1.7964 -1.0792 1.2758
C 1.4866 0.0645 0.3267
F 1.9540 -2.2305 0.5815
H 1.0339 -1.2210 2.0397
O -3.2766 1.1316 -1.0745

Vibrational wavenumbers, cm⁻¹: 35, 72, 76, 124, 140, 211, 243, 318, 365, 414, 424, 473, 510, 515, 566, 567, 643, 690, 838, 855, 971, 1016, 1031, 1034, 1086, 1125, 1151, 1165, 1212, 1272, 1304, 1339, 1378, 1393, 1418, 1436, 1438, 1696, 3006, 3115, 3153, 3174, 3839, 3864, 3896
Zero-point energy: 326.5 kJ/mol
Entropy at 298.15 K (vibrations below 60 cm^-1 counted as 60): 429.7 J/(mol K)
Rotational constants (GHz): 2.820, 0.550, 0.476

OB(O)/C=C\[C@@H](O)C(F)F, C4H7BF2O3

17
C4H7BF2O3
C 0.5164 -1.3651 0.5806
B 1.7607 -0.5931 1.1513
H -1.3741 -1.4964 -0.3356
H -2.2184 1.9527 -1.2171
C -0.7388 0.6168 -0.3364
F -2.1817 0.1916 -2.1389
H 1.6708 0.9718 -0.0097
C -2.0795 0.8999 -0.9805
C -0.5596 -0.8498 -0.0319
H -0.6826 1.2103 0.5767
H 3.2055 -0.7028 2.4266
O 2.1710 0.6363 0.7470
O 2.4599 -1.2302 2.1321
H 0.5029 -2.4378 0.7420
H 0.3508 0.5588 -1.9503
O 0.2763 1.1453 -1.1910
F -3.0797 0.4917 -0.1650

Vibrational wavenumbers, cm⁻¹: 38, 77, 113, 153, 186, 220, 248, 322, 373, 425, 441, 468, 555, 594, 630, 677, 747, 755, 793, 841, 914, 1023, 1032, 1037, 1104, 1129, 1138, 1184, 1232, 1251, 1325, 1354, 1387, 1410, 1436, 1442, 1461, 1669, 3082, 3121, 3146, 3172, 3683, 3805, 3855
Zero-point energy: 329.3 kJ/mol
Entropy at 298.15 K (vibrations below 60 cm^-1 counted as 60): 416.4 J/(mol K)
Rotational constants (GHz): 2.873, 0.641, 0.587